# Calculated isomers (gas phase, 298.15 K)

## C9H19N5O4S2 (±0.3 kcal/mol)

isomer                                                                     relative enthalpy (kcal/mol)
CS[C@@H]1[C@@H]2N[C@@H](S(N)(=O)=O)[C@H](CN)[C@H]2NC[C@@H]1[N+](=O)[O-]    0.0
CS[C@@H]1[C@@H]2N[C@H](S(N)(=O)=O)[C@H](CN)[C@@H]2NC[C@@H]1[N+](=O)[O-]    1.5
CS[C@@H]1[C@@H]2N[C@H](S(N)(=O)=O)[C@@H](CN)[C@@H]2NC[C@@H]1[N+](=O)[O-]   1.6
CS[C@@H]1[C@@H]2N[C@@H](S(N)(=O)=O)[C@@H](CN)[C@@H]2NC[C@@H]1[N+](=O)[O-]  4.9

## C9H12O3 (±0.2 kcal/mol)

isomer                          relative enthalpy (kcal/mol)
COC[C@H]1C=C[C@@H](C(=O)O)C=C1  0.0
COC[C@H]1C=C[C@H](C(=O)O)C=C1   2.4

## C8H15NO3 (±0.2 kcal/mol)

isomer                       relative enthalpy (kcal/mol)
CC(=O)N[C@@H]1CCCOC[C@@H]1O  0.0
CC(=O)N[C@@H]1CCCOC[C@H]1O   1.6

## C15H22BF3O5 (±0.3 kcal/mol)

isomer                                                                      relative enthalpy (kcal/mol)
CC(=O)[C@@H]1C[C@@H]2OC[C@H]2[C@H]2CCC[C@H](OC(F)(F)F)[C@H]2[C@@H]1B(O)O    0.0
CC(=O)[C@@H]1C[C@@H]2OC[C@@H]2[C@@H]2CCC[C@@H](OC(F)(F)F)[C@H]2[C@H]1B(O)O  5.6
CC(=O)[C@@H]1C[C@@H]2OC[C@H]2[C@H]2CCC[C@H](OC(F)(F)F)[C@H]2[C@H]1B(O)O     6.8

## C16H15ClO (±0.3 kcal/mol)

isomer                          relative enthalpy (kcal/mol)
COc1ccc(C/C=C/c2ccc(Cl)cc2)cc1  0.0
COc1ccc(C/C=C\c2ccc(Cl)cc2)cc1  1.7

## C7H15NO2 (±0.5 kcal/mol)

isomer                  relative enthalpy (kcal/mol)
CC(C)C[C@@H](O)CC(N)=O  0.0
CCOC(=O)[C@@H](N)C(C)C  8.6
COC(=O)CC(C)(C)CN       10.2
CC(C)OC(=O)CN(C)C       20.7
C=C(C)CC(O)(O)N(C)C     31.0
NC[C@@H](CC=O)CCCO      31.6
CN(C)C[C@@H](CO)CC=O    39.8
CN(C)[C@@H](CC=O)CCO    40.5
COC[C@@](N)(O)CC1CC1    45.6
C/N=C(/CCO)CCOC         46.0
NCOCOCC1CCC1            53.7
COC1CCN(OC)CC1          71.5

## C16H23N3O2S (±0.9 kcal/mol)

isomer                                                         relative enthalpy (kcal/mol)
COC(=O)[C@@H]1CCC[C@@H](CN[C@H]2Cc3nccnc3CS2)C1                0.0
CCn1cc(C(=O)O[C@@H]2[C@H]3CCC[C@H]3S[C@@H]3NCC[C@H]23)cn1      6.7
O=C(O[C@@H]1CCC[C@@H]1Cn1ccnn1)[C@@H]1C[C@@H]2CCS[C@@H]2C1     13.9
Oc1cccc(CN[C@@H]2O[C@H]3C[C@@H]4CCN[C@@H]4N[C@@H]3CS2)c1       15.2
CCO[C@@H]1C[C@@H](Nc2nc(C#N)c(C)s2)C[C@@H]2CCOC[C@H]21         15.4
O=C(Nc1ccoc1)[C@@H]1CC[C@H]2[C@@H]1CS[C@@H]1NCCCN[C@@H]21      22.0
N#C[C@@]1([C@@H](CCO)Nc2cc(N)cs2)C[C@@H]2CCC[C@@H](O)[C@@H]21  29.6
CSc1cccc(CN[C@@H]2[C@@H](OCC#N)CCCN[C@@H]2O)c1                 32.0
c1cc(OCNC[C@@H]2CC[C@H]3[C@@H]4CCO[C@@H]4S[C@@H]3C2)cnn1       41.6
C#Cc1cc2c(c(N(C)C)c1)CN(C)C[C@@H]2[C@H](N)S(C)(=O)=O           61.7

## C8H14O4S (±0.2 kcal/mol)

isomer                              relative enthalpy (kcal/mol)
CC(C)[C@@H](O)/C=C/C(=O)S(C)(=O)=O  0.0
CC(C)[C@@H](O)/C=C\C(=O)S(C)(=O)=O  1.6